**Deprotonation enthalpies, computed (gas phase, 298.15 K, ±1.9 kJ/mol)**

NC(=S)NC(=O)O

ion formed	atom	deprotonation enthalpy (kJ/mol)
NC(=S)NC(=O)[O-]	O	1343
[NH-]C(=S)NC(=O)O	N	1362
NC(=S)[N-]C(=O)O	N	1396

NC(=S)NC(F)(F)F

ion formed	atom	deprotonation enthalpy (kJ/mol)
NC(=S)[N-]C(F)(F)F	N	1379
[NH-]C(=S)NC(F)(F)F	N	1403

NC(=S)NC1CC1

ion formed	atom	deprotonation enthalpy (kJ/mol)
NC(=S)[N-]C1CC1	N	1446
[NH-]C(=S)NC1CC1	N	1455

NC(=S)NC1CCC1

ion formed	atom	deprotonation enthalpy (kJ/mol)
NC(=S)[N-]C1CCC1	N	1440
[NH-]C(=S)NC1CCC1	N	1447

NC(=S)NC1CO1

ion formed	atom	deprotonation enthalpy (kJ/mol)
NC(=S)[N-]C1CO1	N	1419
[NH-]C(=S)NC1CO1	N	1433

NC(=S)NCC(=O)O

ion formed	atom	deprotonation enthalpy (kJ/mol)
NC(=S)NCC(=O)[O-]	O	1359
NC(=S)[N-]CC(=O)O	N	1381
[NH-]C(=S)NCC(=O)O	N	1405
NC(=S)N[CH-]C(=O)O	C	1443